Bonds broken and formed, computed (gas phase, 298.15 K, bond dissociation enthalpies in kcal/mol, machine-learned potential, ±0.6 kcal/mol)

O=C1CC(c2cccs2)C(=O)O1 + methane, C → CC1CC(=O)OC1=O + thiophene, c1ccsc1; broken C-C in O=C1CC(c2cccs2)C(=O)O1 99.7, C-H in methane, C 104.7; formed C-C in CC1CC(=O)OC1=O 84.5, C-H in thiophene, c1ccsc1 117.9; ΔH 204.4 - 202.4 = 2.0 kcal/mol

O=C1CC(c2ccncc2)C(=O)O1 + chlorine, ClCl → hydrogen chloride, Cl + O=C1CC(Cl)(c2ccncc2)C(=O)O1; broken H-C in O=C1CC(c2ccncc2)C(=O)O1 81.5, Cl-Cl in chlorine, ClCl 57.8; formed H-Cl in hydrogen chloride, Cl 103.0, C-Cl in O=C1CC(Cl)(c2ccncc2)C(=O)O1 60.9; ΔH 139.3 - 163.9 = -24.6 kcal/mol